**Geometry, computed (isolated molecules, Å, at the energy minimum)**

23
C7H12O3S
O 1.0329 -3.1594 -0.9508
O -0.6101 0.8714 1.0805
H 1.9806 -1.1416 0.6346
H 1.7343 2.6721 1.3510
H 1.0624 0.4961 2.2131
C 0.5930 -0.8154 -0.9760
H 0.9798 -1.6234 -3.6400
H -2.6099 2.5966 0.7114
C 0.7840 0.5364 1.1639
C 0.6932 -2.1920 -1.5956
C -2.4796 2.1499 1.6955
H -0.6862 -1.9708 -3.2152
H 1.2417 -0.1447 -1.5465
C -1.0265 1.8549 1.9054
C 0.3442 -2.2909 -3.0582
H -3.0576 1.2297 1.7222
S 1.8318 1.7795 0.3606
H -2.8221 2.8383 2.4595
H -0.4230 -0.4441 -1.1303
H 0.4691 -3.3131 -3.3999
C 0.9509 -0.8142 0.4995
H 0.3194 -1.5288 1.0267
O -0.3023 2.4136 2.6887

Structure: CC(=O)CC[C@@H](S)OC(C)=O

34
C13H17NO3
O 0.0355 -1.2902 2.6027
C -0.4640 -0.9459 1.2830
O -2.4347 0.9988 0.9465
H -0.2635 3.1522 1.2169
H -1.7378 -1.8747 -0.9195
H -1.6988 3.2910 0.1803
C 0.9388 -0.2320 -2.2494
C -0.8224 2.6921 0.4025
C 0.0779 -1.9132 0.2433
C 1.3310 -1.0506 2.8531
C -0.6620 -1.8082 -1.0935
H -1.5397 -1.0629 1.3840
H -1.9519 2.0747 -3.3383
O 2.1010 -0.5778 2.0510
H 1.1388 -0.7887 4.9488
H 1.1457 -1.7497 0.1073
C -1.4020 0.2841 -2.2943
C 1.2091 0.9159 -2.9846
H 2.2291 1.1545 -3.2521
H -2.4199 0.0520 -2.0096
H -0.1778 2.6444 -0.4751
H 1.7560 -0.8765 -1.9504
H -0.0520 -2.9203 0.6422
C -0.3701 -0.5601 -1.8892
H 2.7508 -1.3141 4.4078
C -1.2669 1.3089 0.8000
H 0.3790 2.6438 -3.9571
C 0.1699 1.7527 -3.3823
H -0.3890 -2.6778 -1.6947
C 1.6835 -1.4310 4.2594
H 0.7015 0.7072 0.7613
N -0.2382 0.4266 0.9825
C -1.1370 1.4313 -3.0369
H 1.3801 -2.4567 4.4543

Structure: CC(=O)N[C@@H](CCc1ccccc1)OC(C)=O